# Electron affinities of radicals (computed, isolated molecules, 298.15 K, ±0.5 kcal/mol)

radical	anion	electron affinity (kcal/mol)
Cc1ccc(C(C)[NH])cc1	Cc1ccc(C(C)[NH-])cc1	25.2